Conformers, calculated (gas phase, atoms numbered as in the SMILES, hydrogens last, ±0.1 kcal/mol)

COc1ccc(CCc2ccc(F)cc2)cc1

conformer,shape,relative energy (kcal/mol)
1,C1-O2-C3-C4 -179°; C5-C6-C7-C8 -82°; C6-C7-C8-C9 -63°; C7-C8-C9-C10 -86°,0.00
2,C1-O2-C3-C4 179°; C5-C6-C7-C8 -80°; C6-C7-C8-C9 -60°; C7-C8-C9-C10 -83°,0.02
3,C1-O2-C3-C4 1°; C5-C6-C7-C8 82°; C6-C7-C8-C9 62°; C7-C8-C9-C10 -93°,0.19
4,C1-O2-C3-C4 -179°; C5-C6-C7-C8 -93°; C6-C7-C8-C9 64°; C7-C8-C9-C10 -91°,0.20
5,C1-O2-C3-C4 0°; C5-C6-C7-C8 90°; C6-C7-C8-C9 180°; C7-C8-C9-C10 89°,0.94

Cc1nnc(CCOc2ncc[nH]2)c2cc[nH]c12

conformer,shape,relative energy (kcal/mol)
1,N4-C5-C6-C7 -82°; C5-C6-C7-O8 -52°; C6-C7-O8-C9 -72°; C7-O8-C9-N10 -5°,0.00
2,N4-C5-C6-C7 -83°; C5-C6-C7-O8 -54°; C6-C7-O8-C9 -71°; C7-O8-C9-N10 -5°,0.01
3,N4-C5-C6-C7 -105°; C5-C6-C7-O8 -173°; C6-C7-O8-C9 79°; C7-O8-C9-N10 3°,0.05
4,N4-C5-C6-C7 -105°; C5-C6-C7-O8 56°; C6-C7-O8-C9 -91°; C7-O8-C9-N10 -46°,0.95

NNc1cc([C@H](CO)[C@H]2CSC[C@H]2NO)c[nH]1

conformer,shape,relative energy (kcal/mol)
1,H18-N1-N2-C3 -88°; N1-N2-C3-C4 151°; C4-C5-C6-C7 -137°; C5-C6-C7-O8 57°; C6-C7-O8-H25 -50°,0.00
2,H18-N1-N2-C3 -155°; N1-N2-C3-C4 -149°; C4-C5-C6-C7 -169°; C5-C6-C7-O8 161°; C6-C7-O8-H25 67°,1.05
3,H18-N1-N2-C3 -86°; N1-N2-C3-C4 147°; C4-C5-C6-C7 -137°; C5-C6-C7-O8 -67°; C6-C7-O8-H25 -74°,1.94
4,H18-N1-N2-C3 -88°; N1-N2-C3-C4 151°; C4-C5-C6-C7 78°; C5-C6-C7-O8 -67°; C6-C7-O8-H25 62°,2.76
5,H18-N1-N2-C3 88°; N1-N2-C3-C4 85°; C4-C5-C6-C7 63°; C5-C6-C7-O8 63°; C6-C7-O8-H25 -177°,2.81

NNc1cc([C@H](CO)[C@H]2CSC[C@@H]2NO)c[nH]1

conformer,shape,relative energy (kcal/mol)
1,H18-N1-N2-C3 -89°; N1-N2-C3-C4 154°; C4-C5-C6-C7 -95°; C5-C6-C7-O8 -62°; C6-C7-O8-H25 56°,0.00
2,H18-N1-N2-C3 -153°; N1-N2-C3-C4 -150°; C4-C5-C6-C7 -123°; C5-C6-C7-O8 58°; C6-C7-O8-H25 -52°,0.27
3,H18-N1-N2-C3 -153°; N1-N2-C3-C4 -150°; C4-C5-C6-C7 -131°; C5-C6-C7-O8 -171°; C6-C7-O8-H25 73°,2.71
4,H18-N1-N2-C3 -35°; N1-N2-C3-C4 -12°; C4-C5-C6-C7 -132°; C5-C6-C7-O8 -176°; C6-C7-O8-H25 -171°,2.81
5,H18-N1-N2-C3 -156°; N1-N2-C3-C4 -146°; C4-C5-C6-C7 -121°; C5-C6-C7-O8 69°; C6-C7-O8-H25 -172°,3.57

NNc1cc([C@H](CO)[C@@H]2CSC[C@@H]2NO)c[nH]1

conformer,shape,relative energy (kcal/mol)
1,H18-N1-N2-C3 -154°; N1-N2-C3-C4 -149°; C4-C5-C6-C7 -85°; C5-C6-C7-O8 -66°; C6-C7-O8-H25 56°,0.00
2,H18-N1-N2-C3 -155°; N1-N2-C3-C4 -149°; C4-C5-C6-C7 -164°; C5-C6-C7-O8 -57°; C6-C7-O8-H25 -54°,1.27
3,H18-N1-N2-C3 28°; N1-N2-C3-C4 -86°; C4-C5-C6-C7 -125°; C5-C6-C7-O8 55°; C6-C7-O8-H25 -50°,1.55
4,H18-N1-N2-C3 -86°; N1-N2-C3-C4 148°; C4-C5-C6-C7 -136°; C5-C6-C7-O8 -68°; C6-C7-O8-H25 -76°,2.94
5,H18-N1-N2-C3 -155°; N1-N2-C3-C4 -149°; C4-C5-C6-C7 57°; C5-C6-C7-O8 -180°; C6-C7-O8-H25 83°,3.30

C[C@H](N)c1nn[nH]n1

conformer,shape,relative energy (kcal/mol)
1,C1-C2-N3-H13 -65°; C1-C2-C4-N5 -82°,0.00
2,C1-C2-N3-H13 54°; C1-C2-C4-N5 67°,0.61
3,C1-C2-N3-H13 68°; C1-C2-C4-N5 -34°,0.74

15
C[C@H](N)c1nn[nH]n1 conformer 1, 0.00 kcal/mol
C -1.031 0.376 -1.502
C -0.476 0.828 -0.157
N 0.537 1.850 -0.369
C 0.007 -0.366 0.615
N -0.809 -1.168 1.343
N -0.055 -2.118 1.833
N 1.160 -1.865 1.394
N 1.265 -0.787 0.633
H -1.437 1.233 -2.035
H -1.811 -0.370 -1.366
H -0.235 -0.064 -2.104
H -1.286 1.268 0.424
H 1.325 1.449 -0.863
H 0.898 2.176 0.519
H 1.947 -2.443 1.636

15
C[C@H](N)c1nn[nH]n1 conformer 2, 0.61 kcal/mol
C -1.677 0.617 0.179
C -0.688 -0.394 -0.398
N -0.802 -1.739 0.166
C 0.713 0.073 -0.181
N 1.274 0.166 1.049
N 2.492 0.607 0.869
N 2.618 0.767 -0.432
N 1.545 0.450 -1.141
H -2.697 0.266 0.027
H -1.572 1.591 -0.300
H -1.504 0.736 1.248
H -0.831 -0.472 -1.476
H -1.758 -2.061 0.086
H -0.581 -1.708 1.154
H 3.469 1.101 -0.849

15
C[C@H](N)c1nn[nH]n1 conformer 3, 0.74 kcal/mol
C -1.115 1.514 -0.126
C 0.234 0.824 -0.026
N 0.920 0.889 -1.313
C 0.078 -0.611 0.364
N -0.882 -1.071 1.202
N -0.675 -2.355 1.334
N 0.379 -2.621 0.593
N 0.894 -1.578 -0.037
H -1.711 1.047 -0.908
H -1.653 1.452 0.816
H -0.971 2.564 -0.380
H 0.806 1.302 0.780
H 1.171 1.848 -1.513
H 1.774 0.348 -1.290
H 0.750 -3.551 0.503